Calculated positions (bohr), relaxed molecules. Atoms in the order of the SMILES, hydrogens last

| atom | x (bohr) | y (bohr) | z (bohr) |
| --- | --- | --- | --- |
| O1 | 3.928 | -4.135 | -5.206 |
| C2 | 3.034 | -2.160 | -4.499 |
| C3 | 0.465 | -1.930 | -3.275 |
| C4 | 0.563 | -0.154 | -1.062 |
| C5 | -0.011 | -0.837 | 1.305 |
| C6 | 0.012 | 0.801 | 3.506 |
| C7 | -0.492 | 0.096 | 5.951 |
| C8 | -0.296 | 2.120 | 7.701 |
| C9 | 0.350 | 4.339 | 6.556 |
| S10 | 0.722 | 3.979 | 3.358 |
| B11 | -1.451 | -0.846 | -5.327 |
| O12 | -3.522 | -2.115 | -6.169 |
| O13 | -0.955 | 1.487 | -6.273 |
| H14 | 4.066 | -0.364 | -4.751 |
| H15 | -0.095 | -3.819 | -2.667 |
| H16 | 1.111 | 1.780 | -1.468 |
| H17 | -0.549 | -2.779 | 1.687 |
| H18 | -0.982 | -1.820 | 6.458 |
| H19 | -0.621 | 1.941 | 9.704 |
| H20 | 0.625 | 6.162 | 7.412 |
| H21 | -3.712 | -3.762 | -5.446 |
| H22 | -2.188 | 2.014 | -7.496 |

Bonds of each atom but hydrogen, with their lengths:
O1: C2 2.280
C2: O1 2.280, C3 2.855, H14 2.087
C3: C2 2.855, C4 2.839, B11 3.009, H15 2.062
C4: C3 2.839, C5 2.530, H16 2.051
C5: C4 2.530, C6 2.744, H17 2.051
C6: C5 2.744, C7 2.594, S10 3.260
C7: C6 2.594, C8 2.683, H18 2.042
C8: C7 2.683, C9 2.579, H19 2.037
C9: C8 2.579, S10 3.240, H20 2.033
S10: C6 3.260, C9 3.240
B11: C3 3.009, O12 2.571, O13 2.566
O12: B11 2.571, H21 1.809
O13: B11 2.566, H22 1.815

Double bonds: O1=C2, C4=C5
Aromatic bonds: C6:C7, C6:S10, C7:C8, C8:C9, C9:S10

SMILES: O=C[C@@H](/C=C/c1cccs1)B(O)O

| atom | x (bohr) | y (bohr) | z (bohr) |
| --- | --- | --- | --- |
| N1 | 2.766 | 5.701 | 4.537 |
| C2 | 0.303 | 4.464 | 4.733 |
| C3 | -0.007 | 2.087 | 3.218 |
| C4 | -0.042 | -0.353 | 4.062 |
| C5 | -0.266 | -2.158 | 2.090 |
| C6 | -0.392 | -1.076 | -0.260 |
| C7 | -0.633 | -2.301 | -2.701 |
| C8 | -1.110 | -1.219 | -5.010 |
| C9 | -1.224 | -3.009 | -7.003 |
| C10 | -0.835 | -5.424 | -6.183 |
| S11 | -0.313 | -5.531 | -2.990 |
| S12 | -0.241 | 2.178 | -0.032 |
| H13 | 4.146 | 4.445 | 4.952 |
| H14 | 3.076 | 6.255 | 2.732 |
| H15 | -0.023 | 3.991 | 6.711 |
| H16 | -1.134 | 5.841 | 4.203 |
| H17 | 0.077 | -0.835 | 6.044 |
| H18 | -0.350 | -4.177 | 2.386 |
| H19 | -1.386 | 0.788 | -5.259 |
| H20 | -1.585 | -2.528 | -8.951 |
| H21 | -0.822 | -7.140 | -7.276 |

Bonds of each atom but hydrogen, with their lengths:
N1: C2 2.763, H13 1.912, H14 1.913
C2: N1 2.763, C3 2.836, H15 2.060, H16 2.060
C3: C2 2.836, C4 2.582, S12 3.260
C4: C3 2.582, C5 2.683, H17 2.043
C5: C4 2.683, C6 2.590, H18 2.042
C6: C5 2.590, C7 2.742, S12 3.265
C7: C6 2.742, C8 2.594, S11 3.259
C8: C7 2.594, C9 2.681, H19 2.041
C9: C8 2.681, C10 2.580, H20 2.039
C10: C9 2.580, S11 3.237, H21 2.035
S11: C7 3.259, C10 3.237
S12: C3 3.260, C6 3.265

Aromatic bonds: C3:C4, C3:S12, C4:C5, C5:C6, C6:S12, C7:C8, C7:S11, C8:C9, C9:C10, C10:S11

SMILES: NCc1ccc(-c2cccs2)s1

| atom | x (bohr) | y (bohr) | z (bohr) |
| --- | --- | --- | --- |
| C1 | 2.547 | -3.567 | 5.026 |
| C2 | 3.040 | -3.211 | 2.584 |
| C3 | 2.941 | -0.712 | 1.268 |
| C4 | 0.934 | -0.631 | -0.846 |
| C5 | -1.676 | -0.869 | 0.222 |
| C6 | -3.518 | 0.812 | -0.162 |
| C7 | -3.213 | 3.100 | -1.785 |
| S8 | -5.540 | 3.101 | -4.358 |
| C9 | -0.597 | 3.397 | -2.801 |
| C10 | 1.235 | 1.712 | -2.402 |
| H11 | 2.040 | -2.000 | 6.241 |
| H12 | 2.643 | -5.422 | 5.872 |
| H13 | 3.537 | -4.828 | 1.421 |
| H14 | 2.550 | 0.793 | 2.623 |
| H15 | 4.780 | -0.313 | 0.414 |
| H16 | 1.295 | -2.272 | -2.064 |
| H17 | -2.039 | -2.493 | 1.415 |
| H18 | -5.357 | 0.532 | 0.686 |
| H19 | -3.755 | 4.791 | -0.730 |
| H20 | -4.686 | 0.987 | -5.452 |
| H21 | -0.245 | 5.055 | -3.945 |
| H22 | 3.086 | 2.039 | -3.220 |

Bonds of each atom but hydrogen, with their lengths:
C1: C2 2.517, H11 2.047, H12 2.041
C2: C1 2.517, C3 2.826, H13 2.053
C3: C2 2.826, C4 2.916, H14 2.063, H15 2.067
C4: C3 2.916, C5 2.830, C10 2.829, H16 2.075
C5: C4 2.830, C6 2.523, H17 2.048
C6: C5 2.523, C7 2.822, H18 2.044
C7: C6 2.822, S8 3.469, C9 2.822, H19 2.065
S8: C7 3.469, H20 2.529
C9: C7 2.822, C10 2.521, H21 2.045
C10: C4 2.829, C9 2.521, H22 2.050

Double bonds: C1=C2, C5=C6, C9=C10

SMILES: C=CC[C@H]1C=C[C@H](S)C=C1

| atom | x (bohr) | y (bohr) | z (bohr) |
| --- | --- | --- | --- |
| C1 | -2.882 | 4.601 | -1.991 |
| C2 | -1.283 | 3.499 | -0.805 |
| C3 | 0.709 | 2.139 | 0.559 |
| C4 | 2.457 | 0.854 | -1.312 |
| C5 | 2.414 | -1.625 | -1.754 |
| C6 | 0.640 | -3.429 | -0.473 |
| C7 | -1.456 | -2.065 | 0.975 |
| C8 | -0.316 | 0.147 | 2.386 |
| Br9 | -2.743 | 1.624 | 4.726 |
| H10 | -4.303 | 5.586 | -3.009 |
| H11 | 1.787 | 3.523 | 1.647 |
| H12 | 3.749 | 2.067 | -2.330 |
| H13 | 3.734 | -2.408 | -3.108 |
| H14 | -0.184 | -4.700 | -1.874 |
| H15 | 1.718 | -4.631 | 0.818 |
| H16 | -2.885 | -1.350 | -0.329 |
| H17 | -2.384 | -3.348 | 2.285 |
| H18 | 1.228 | -0.484 | 3.588 |

Bonds of each atom but hydrogen, with their lengths:
C1: C2 2.275, H10 2.006
C2: C1 2.275, C3 2.771
C3: C2 2.771, C4 2.865, C8 2.891, H11 2.064
C4: C3 2.865, C5 2.518, H12 2.044
C5: C4 2.518, C6 2.836, H13 2.047
C6: C5 2.836, C7 2.890, H14 2.063, H15 2.067
C7: C6 2.890, C8 2.861, H16 2.062, H17 2.055
C8: C3 2.891, C7 2.861, Br9 3.681, H18 2.056
Br9: C8 3.681

Double bond: C4=C5
Triple bond: C1#C2

SMILES: C#C[C@@H]1C=CCC[C@@H]1Br

| atom | x (bohr) | y (bohr) | z (bohr) |
| --- | --- | --- | --- |
| C1 | -4.449 | -0.625 | 5.349 |
| C2 | -3.271 | 0.684 | 3.551 |
| O3 | -1.558 | -0.186 | 1.850 |
| C4 | -0.963 | -2.801 | 2.031 |
| C5 | 0.939 | -3.556 | 0.089 |
| C6 | 2.064 | -2.159 | -1.688 |
| N7 | 1.696 | 0.403 | -2.137 |
| C8 | 2.961 | 1.656 | -4.015 |
| C9 | 2.386 | 4.439 | -4.201 |
| O10 | 4.462 | 0.614 | -5.408 |
| H11 | -5.764 | 0.365 | 6.550 |
| H12 | -4.162 | -2.615 | 5.674 |
| H13 | -3.599 | 2.679 | 3.272 |
| H14 | -2.700 | -3.902 | 1.793 |
| H15 | -0.238 | -3.193 | 3.928 |
| H16 | 1.459 | -5.530 | 0.159 |
| H17 | 3.417 | -2.993 | -2.966 |
| H18 | 0.463 | 1.328 | -1.030 |
| H19 | 2.159 | 4.930 | -6.182 |
| H20 | 0.701 | 4.980 | -3.153 |
| H21 | 3.994 | 5.490 | -3.468 |

Bonds of each atom but hydrogen, with their lengths:
C1: C2 2.517, H11 2.038, H12 2.037
C2: C1 2.517, O3 2.566, H13 2.041
O3: C2 2.566, C4 2.688
C4: O3 2.688, C5 2.821, H14 2.070, H15 2.068
C5: C4 2.821, C6 2.525, H16 2.043
C6: C5 2.525, N7 2.627, H17 2.039
N7: C6 2.627, C8 2.588, H18 1.898
C8: N7 2.588, C9 2.848, O10 2.298
C9: C8 2.848, H19 2.054, H20 2.057, H21 2.056
O10: C8 2.298

Double bonds: C1=C2, C5=C6, C8=O10

SMILES: C=COC/C=C\NC(C)=O

| atom | x (bohr) | y (bohr) | z (bohr) |
| --- | --- | --- | --- |
| C1 | -5.096 | -3.046 | -5.525 |
| C2 | -4.308 | -3.537 | -3.184 |
| C3 | -4.314 | -1.675 | -1.057 |
| C4 | -1.669 | -1.060 | -0.066 |
| C5 | -0.096 | 0.428 | -1.959 |
| C6 | 2.662 | 0.633 | -1.083 |
| C7 | 2.907 | 0.717 | 1.828 |
| B8 | 5.382 | 2.124 | 2.697 |
| O9 | 7.189 | 1.086 | 4.233 |
| O10 | 5.754 | 4.549 | 1.915 |
| C11 | 0.550 | 2.008 | 2.929 |
| C12 | -1.832 | 0.431 | 2.419 |
| H13 | -5.830 | -1.205 | -6.027 |
| H14 | -5.035 | -4.467 | -6.991 |
| H15 | -3.575 | -5.405 | -2.753 |
| H16 | -5.230 | 0.075 | -1.666 |
| H17 | -5.441 | -2.432 | 0.506 |
| H18 | -0.697 | -2.852 | 0.300 |
| H19 | -0.924 | 2.314 | -2.144 |
| H20 | -0.186 | -0.439 | -3.827 |
| H21 | 3.513 | 2.325 | -1.895 |
| H22 | 3.735 | -0.976 | -1.803 |
| H23 | 2.934 | -1.228 | 2.544 |
| H24 | 6.814 | -0.622 | 4.695 |
| H25 | 7.293 | 5.243 | 2.574 |
| H26 | 0.378 | 3.873 | 2.060 |
| H27 | 0.753 | 2.334 | 4.956 |
| H28 | -2.154 | -0.882 | 3.979 |
| H29 | -3.477 | 1.678 | 2.347 |

Bonds of each atom but hydrogen, with their lengths:
C1: C2 2.518, H13 2.045, H14 2.043
C2: C1 2.518, C3 2.827, H15 2.052
C3: C2 2.827, C4 2.891, H16 2.067, H17 2.070
C4: C3 2.891, C5 2.876, C12 2.903, H18 2.071
C5: C4 2.876, C6 2.901, H19 2.068, H20 2.061
C6: C5 2.901, C7 2.922, H21 2.061, H22 2.064
C7: C6 2.922, B8 2.977, C11 2.904, H23 2.073
B8: C7 2.977, O9 2.589, O10 2.575
O9: B8 2.589, H24 1.809
O10: B8 2.575, H25 1.812
C11: C7 2.904, C12 2.902, H26 2.065, H27 2.063
C12: C4 2.903, C11 2.902, H28 2.064, H29 2.065

Double bond: C1=C2

SMILES: C=CC[C@H]1CC[C@@H](B(O)O)CC1